Calculated reaction enthalpies from bond strengths (gas phase, 298.15 K, bond dissociation enthalpies in kJ/mol, from a machine-learned potential, ±2 kJ/mol):

CBc1ccc(Cl)cc1 + ClCl (chlorine) → ClCBc1ccc(Cl)cc1 + Cl (hydrogen chloride); broken C-H in CBc1ccc(Cl)cc1 397, Cl-Cl in ClCl (chlorine) 242; formed C-Cl in ClCBc1ccc(Cl)cc1 313, H-Cl in Cl (hydrogen chloride) 431; ΔH 639 - 744 = -105 kJ/mol